Distorted molecules, computed positions (Å) and forces (meV/Å, ±9). Atoms in the order of the SMILES, hydrogens last

C=C[C@H](CCl)C[C@@H](C=C)c1ccc(Cl)cc1

Energy above the relaxed shape: 412 meV

| atom | x (Å) | y (Å) | z (Å) | Fx (meV/Å) | Fy (meV/Å) | Fz (meV/Å) |
| --- | --- | --- | --- | --- | --- | --- |
| C1 | 2.931 | -1.025 | 0.037 | -1952 | -250 | -262 |
| C2 | 2.346 | -0.351 | -0.961 | 490 | -413 | 36 |
| C3 | 0.949 | -0.603 | -1.480 | 683 | -566 | 207 |
| C4 | 1.060 | -1.185 | -2.887 | 114 | 267 | -374 |
| Cl5 | -0.535 | -1.677 | -3.553 | 46 | 22 | 116 |
| C6 | 0.144 | 0.673 | -1.442 | -1894 | -894 | 935 |
| C7 | -0.117 | 1.181 | 0.005 | 574 | 435 | -591 |
| C8 | -0.906 | 2.474 | -0.024 | -425 | -3639 | -1013 |
| C9 | -0.428 | 3.612 | 0.295 | 245 | 4247 | 1254 |
| C10 | -0.774 | 0.148 | 0.868 | 456 | 599 | -225 |
| C11 | -0.210 | -0.175 | 2.084 | 592 | -50 | 1780 |
| C12 | -0.841 | -1.096 | 2.944 | 1181 | -39 | 1002 |
| C13 | -1.998 | -1.733 | 2.553 | -78 | 320 | -897 |
| Cl14 | -2.766 | -2.897 | 3.565 | -15 | -28 | 80 |
| C15 | -2.540 | -1.434 | 1.298 | -28 | 631 | 238 |
| C16 | -1.950 | -0.456 | 0.480 | -205 | -1576 | 1129 |
| H17 | 3.894 | -0.809 | 0.388 | 1229 | 259 | 262 |
| H18 | 2.352 | -1.770 | 0.583 | 209 | 59 | -87 |
| H19 | 2.953 | 0.387 | -1.474 | -183 | 187 | -127 |
| H20 | 0.492 | -1.375 | -0.850 | -36 | 185 | -15 |
| H21 | 1.449 | -0.432 | -3.587 | -28 | -312 | 212 |
| H22 | 1.683 | -2.083 | -2.918 | -107 | 285 | 97 |
| H23 | -0.837 | 0.474 | -1.924 | 508 | 229 | 157 |
| H24 | 0.625 | 1.430 | -1.992 | 652 | 1048 | -744 |
| H25 | 0.861 | 1.404 | 0.442 | -26 | 12 | 42 |
| H26 | -1.893 | 2.368 | -0.402 | -854 | 42 | -250 |
| H27 | -1.048 | 4.541 | 0.274 | 601 | -915 | -121 |
| H28 | 0.548 | 3.727 | 0.723 | 443 | 2 | -16 |
| H29 | 0.720 | 0.331 | 2.470 | -1083 | -592 | -715 |
| H30 | -0.394 | -1.351 | 3.936 | -417 | 347 | -1019 |
| H31 | -3.473 | -1.884 | 1.029 | -205 | -257 | -275 |
| H32 | -2.356 | -0.298 | -0.481 | -483 | 352 | -814 |

Bond to hydrogen, length, relaxed length, force on H away from its neighbour:
C1–H17 1.047 1.080 1271
C1–H18 1.090 1.083 -195
C2–H19 1.085 1.087 85
C3–H20 1.096 1.093 -124
C4–H21 1.099 1.088 -359
C4–H22 1.093 1.086 -298
C6–H23 1.111 1.091 -558
C6–H24 1.052 1.093 1441
C7–H25 1.094 1.092 -4
C8–H26 1.062 1.086 878
C9–H27 1.117 1.081 -1092
C9–H28 1.072 1.082 397
C11–H29 1.127 1.083 -1404
C12–H30 1.118 1.080 -1151
C15–H31 1.070 1.080 356
C16–H32 1.055 1.082 980

CN(C)[C@H](C=O)CCF

Energy above the relaxed shape: 388 meV

| atom | x (Å) | y (Å) | z (Å) | Fx (meV/Å) | Fy (meV/Å) | Fz (meV/Å) |
| --- | --- | --- | --- | --- | --- | --- |
| C1 | -1.827 | 0.389 | -0.924 | 1289 | 1916 | 530 |
| N2 | -0.356 | 0.710 | -1.039 | -2047 | -461 | -513 |
| C3 | -0.114 | 2.090 | -0.672 | 2212 | -576 | -3240 |
| C4 | 0.445 | -0.269 | -0.351 | 1425 | 757 | 452 |
| C5 | 0.433 | -1.529 | -1.141 | -414 | -2505 | -226 |
| O6 | 0.229 | -2.670 | -0.710 | 297 | 1884 | -174 |
| C7 | 0.157 | -0.513 | 1.112 | -1375 | 1198 | 900 |
| C8 | 1.296 | -1.085 | 1.879 | 617 | -1377 | -1027 |
| F9 | 2.376 | -0.224 | 1.819 | 236 | 394 | 169 |
| H10 | -1.985 | -0.634 | -1.165 | -283 | -768 | -265 |
| H11 | -2.170 | 0.604 | 0.111 | -63 | -250 | -481 |
| H12 | -2.360 | 1.070 | -1.609 | 127 | -513 | 230 |
| H13 | -0.665 | 2.750 | -1.349 | -54 | -168 | 251 |
| H14 | 0.980 | 2.280 | -0.873 | -1028 | 2 | 341 |
| H15 | -0.314 | 2.299 | 0.305 | -708 | 741 | 2827 |
| H16 | 1.491 | 0.121 | -0.423 | -482 | -344 | -22 |
| H17 | 0.595 | -1.425 | -2.218 | 92 | 333 | -169 |
| H18 | -0.079 | 0.467 | 1.623 | -46 | -895 | -646 |
| H19 | -0.722 | -1.181 | 1.197 | 422 | 319 | 165 |
| H20 | 1.044 | -1.253 | 2.913 | -13 | -71 | 300 |
| H21 | 1.628 | -2.023 | 1.385 | -201 | 383 | 601 |

Bond to hydrogen, length, relaxed length, force on H away from its neighbour:
C1–H10 1.063 1.090 841
C1–H11 1.111 1.099 -477
C1–H12 1.103 1.088 -521
C3–H13 1.094 1.088 -229
C3–H14 1.128 1.089 -1057
C3–H15 1.019 1.099 3002
C4–H16 1.119 1.095 -569
C5–H17 1.094 1.103 212
C7–H18 1.130 1.091 -1059
C7–H19 1.107 1.091 -515
C8–H20 1.077 1.089 302
C8–H21 1.111 1.088 -651

C=CC/C=C/C(=O)OCNC(C)=O

Energy above the relaxed shape: 273 meV

| atom | x (Å) | y (Å) | z (Å) | Fx (meV/Å) | Fy (meV/Å) | Fz (meV/Å) |
| --- | --- | --- | --- | --- | --- | --- |
| C1 | -0.190 | 4.910 | -0.315 | 16 | -14 | -30 |
| C2 | -0.899 | 3.827 | -0.624 | 95 | -310 | 14 |
| C3 | -0.753 | 3.061 | -1.902 | 122 | -861 | -604 |
| C4 | -0.279 | 1.599 | -1.799 | 651 | 3306 | 5703 |
| C5 | 0.222 | 1.140 | -0.600 | -595 | -115 | -2132 |
| C6 | 0.680 | -0.261 | -0.565 | 31 | 18 | 164 |
| O7 | 0.611 | -1.053 | -1.478 | 8 | -38 | -28 |
| O8 | 1.198 | -0.570 | 0.637 | 37 | -52 | 32 |
| C9 | 1.701 | -1.916 | 0.731 | -7 | 20 | 24 |
| N10 | 0.667 | -2.890 | 0.696 | 2 | -15 | 40 |
| C11 | 0.093 | -3.365 | 1.846 | 9 | 17 | 14 |
| C12 | -1.076 | -4.295 | 1.647 | 0 | 2 | -36 |
| O13 | 0.504 | -3.068 | 2.950 | -5 | -6 | -22 |
| H14 | -0.337 | 5.430 | 0.621 | -19 | 9 | -9 |
| H15 | 0.556 | 5.304 | -0.992 | 3 | -3 | 1 |
| H16 | -1.633 | 3.451 | 0.080 | -15 | 6 | 14 |
| H17 | -0.063 | 3.583 | -2.572 | -26 | 45 | 6 |
| H18 | -1.712 | 3.029 | -2.426 | -32 | 117 | 1 |
| H19 | -0.328 | 1.000 | -2.595 | -180 | -2242 | -2963 |
| H20 | 0.326 | 1.719 | 0.306 | -97 | 135 | -184 |
| H21 | 2.392 | -2.079 | -0.090 | 7 | -3 | -10 |
| H22 | 2.191 | -1.963 | 1.695 | -2 | -11 | -1 |
| H23 | 0.236 | -3.073 | -0.192 | -7 | 1 | -19 |
| H24 | -1.265 | -4.527 | 0.600 | 6 | 3 | 22 |
| H25 | -1.960 | -3.829 | 2.076 | -1 | -1 | 2 |
| H26 | -0.883 | -5.213 | 2.194 | -3 | -7 | 3 |

Bond to hydrogen, length, relaxed length, force on H away from its neighbour:
C1–H14 1.081 1.081 -1
C1–H15 1.082 1.082 0
C2–H16 1.084 1.084 17
C3–H17 1.094 1.094 1
C3–H18 1.093 1.093 24
C4–H19 0.997 1.085 3720
C5–H20 1.080 1.080 -91
C9–H21 1.085 1.085 12
C9–H22 1.082 1.082 -1
N10–H23 1.004 1.004 20
C12–H24 1.089 1.089 -23
C12–H25 1.087 1.087 1
C12–H26 1.086 1.086 7

C=C[C@H](F)N/C=C\P(C)C

Energy above the relaxed shape: 3070 meV

| atom | x (Å) | y (Å) | z (Å) | Fx (meV/Å) | Fy (meV/Å) | Fz (meV/Å) |
| --- | --- | --- | --- | --- | --- | --- |
| C1 | -1.036 | -4.300 | 0.454 | -1237 | -453 | -3006 |
| C2 | -0.401 | -3.297 | 0.976 | -3703 | 2917 | 1583 |
| C3 | -1.103 | -1.977 | 1.324 | 1255 | 2104 | -4369 |
| F4 | -2.404 | -1.867 | 0.504 | 2354 | -267 | 2259 |
| N5 | -0.149 | -0.909 | 0.817 | -5407 | 2251 | 7440 |
| C6 | -0.490 | 0.496 | 1.123 | 2008 | -1086 | -896 |
| C7 | 0.112 | 1.586 | 0.487 | -3848 | -2999 | 3693 |
| P8 | 0.838 | 1.489 | -0.987 | 2899 | -3542 | -3029 |
| C9 | 2.307 | 2.459 | -0.621 | -2299 | 436 | 3920 |
| C10 | -0.035 | 2.570 | -2.061 | -1885 | 358 | 668 |
| H11 | -1.914 | -4.215 | -0.204 | -54 | 500 | 1086 |
| H12 | -0.515 | -5.142 | 0.151 | 1129 | -1872 | 286 |
| H13 | 0.414 | -3.300 | 1.570 | 3157 | -759 | 1197 |
| H14 | -1.218 | -1.723 | 2.384 | -843 | -451 | -430 |
| H15 | 0.287 | -0.966 | 0.024 | 2781 | -1155 | -5841 |
| H16 | -1.101 | 0.557 | 2.020 | -9 | 303 | -204 |
| H17 | -0.243 | 2.535 | 0.717 | -662 | 1712 | 1242 |
| H18 | 1.834 | 3.400 | -0.225 | 1354 | -344 | -458 |
| H19 | 3.005 | 1.991 | 0.085 | -632 | 127 | 71 |
| H20 | 2.773 | 2.486 | -1.489 | 2407 | 1172 | -4031 |
| H21 | -0.977 | 2.169 | -2.423 | -228 | -321 | 455 |
| H22 | -0.238 | 3.515 | -1.599 | -107 | 840 | 163 |
| H23 | 0.486 | 2.693 | -2.941 | 1567 | 528 | -1800 |

Bond to hydrogen, length, relaxed length, force on H away from its neighbour:
C1–H11 1.100 1.080 -568
C1–H12 1.035 1.079 2007
C2–H13 1.008 1.083 3259
C3–H14 1.096 1.091 -432
N5–H15 0.907 1.011 6518
C6–H16 1.087 1.084 -146
C7–H17 1.039 1.085 2065
C9–H18 1.125 1.090 -1018
C9–H19 1.098 1.089 -410
C9–H20 0.986 1.090 4720
C10–H21 1.086 1.088 165
C10–H22 1.071 1.091 832
C10–H23 1.030 1.090 2393

N#CC/C(=N/O)c1ccco1

Energy above the relaxed shape: 4312 meV

| atom | x (Å) | y (Å) | z (Å) | Fx (meV/Å) | Fy (meV/Å) | Fz (meV/Å) |
| --- | --- | --- | --- | --- | --- | --- |
| N1 | 3.303 | -0.562 | -0.842 | 2490 | 748 | -2390 |
| C2 | 2.554 | -0.882 | -0.061 | -2110 | -227 | 1611 |
| C3 | 1.502 | -1.117 | 0.877 | 571 | -923 | 4531 |
| C4 | 0.083 | -0.981 | 0.367 | 3067 | 2222 | 1084 |
| N5 | -0.432 | -2.100 | 0.448 | -4791 | -1800 | -1888 |
| O6 | -1.910 | -1.971 | -0.148 | 2360 | 152 | 1141 |
| C7 | -0.293 | 0.423 | 0.096 | -15511 | -16394 | -6301 |
| C8 | -1.452 | 0.718 | -0.692 | 2083 | 3772 | 2664 |
| C9 | -1.411 | 2.227 | -0.684 | 2396 | -6020 | 329 |
| C10 | -0.190 | 2.485 | -0.286 | 3875 | 1637 | 2625 |
| O11 | 0.441 | 1.226 | 0.284 | 11669 | 17322 | 2409 |
| H12 | 1.631 | -0.365 | 1.812 | -93 | -1604 | -2143 |
| H13 | 1.632 | -2.200 | 1.354 | -299 | 2290 | -1109 |
| H14 | -2.107 | -2.900 | -0.127 | -262 | -632 | 29 |
| H15 | -2.263 | 0.166 | -0.952 | -1766 | -1713 | -479 |
| H16 | -1.946 | 2.905 | -1.154 | -2858 | 2810 | -1978 |
| H17 | 0.429 | 3.418 | -0.128 | -818 | -1638 | -134 |

Bond to hydrogen, length, relaxed length, force on H away from its neighbour:
C3–H12 1.207 1.089 -2670
C3–H13 1.191 1.087 -2560
O6–H14 0.950 0.960 673
C8–H15 1.015 1.073 2466
C9–H16 0.983 1.075 4438
C10–H17 1.131 1.073 -1818

CC/C=C/C=C/COC

Energy above the relaxed shape: 553 meV

| atom | x (Å) | y (Å) | z (Å) | Fx (meV/Å) | Fy (meV/Å) | Fz (meV/Å) |
| --- | --- | --- | --- | --- | --- | --- |
| C1 | -0.163 | -2.749 | 3.193 | -671 | -829 | 3144 |
| C2 | -1.031 | -2.235 | 2.125 | 61 | 1436 | -1463 |
| C3 | -0.185 | -1.527 | 1.068 | -2268 | 1237 | 1088 |
| C4 | -0.338 | -0.227 | 0.747 | -282 | -112 | 359 |
| C5 | 0.436 | 0.434 | -0.280 | 1429 | -2446 | -241 |
| C6 | 0.416 | 1.702 | -0.584 | -1957 | 2818 | 282 |
| C7 | 1.204 | 2.387 | -1.633 | 1832 | -263 | -334 |
| O8 | 0.469 | 2.996 | -2.675 | -437 | -1125 | 348 |
| C9 | -0.188 | 1.977 | -3.428 | -290 | 3456 | -2868 |
| H10 | -0.789 | -3.270 | 3.992 | 717 | 433 | -987 |
| H11 | 0.534 | -3.471 | 2.838 | 659 | -513 | -298 |
| H12 | 0.378 | -1.981 | 3.770 | -123 | -65 | -588 |
| H13 | -1.601 | -3.021 | 1.650 | -12 | -458 | -144 |
| H14 | -1.781 | -1.548 | 2.511 | 51 | 213 | 68 |
| H15 | 0.492 | -2.113 | 0.545 | 1341 | -1011 | -901 |
| H16 | -1.078 | 0.388 | 1.279 | 290 | -308 | -175 |
| H17 | 1.180 | -0.201 | -0.817 | -617 | 343 | 384 |
| H18 | -0.339 | 2.352 | -0.070 | 717 | -513 | -365 |
| H19 | 1.926 | 1.620 | -2.066 | -562 | 861 | 334 |
| H20 | 1.786 | 3.218 | -1.202 | -98 | -413 | -50 |
| H21 | -0.724 | 2.599 | -4.259 | 772 | -1301 | 1328 |
| H22 | 0.535 | 1.360 | -3.940 | 196 | -527 | 122 |
| H23 | -0.930 | 1.455 | -2.903 | -748 | -914 | 952 |

Bond to hydrogen, length, relaxed length, force on H away from its neighbour:
C1–H10 1.141 1.089 -1282
C1–H11 1.064 1.089 879
C1–H12 1.102 1.089 -413
C2–H13 1.081 1.093 403
C2–H14 1.088 1.090 123
C3–H15 1.037 1.087 1901
C4–H16 1.099 1.086 -452
C5–H17 1.116 1.087 -791
C6–H18 1.121 1.085 -948
C7–H19 1.139 1.098 -1063
C7–H20 1.102 1.090 -383
C9–H21 1.168 1.086 -1992
C9–H22 1.080 1.096 375
C9–H23 1.048 1.092 1462

C=C/C=C(\S)C(N)=O

Energy above the relaxed shape: 3022 meV

| atom | x (Å) | y (Å) | z (Å) | Fx (meV/Å) | Fy (meV/Å) | Fz (meV/Å) |
| --- | --- | --- | --- | --- | --- | --- |
| C1 | 0.105 | 1.514 | -2.408 | -1278 | 3561 | -5001 |
| C2 | -0.510 | 1.222 | -1.260 | 1626 | -738 | -1226 |
| C3 | 0.216 | 0.242 | -0.473 | -8826 | 1775 | 5823 |
| C4 | -0.491 | -0.114 | 0.791 | 1041 | 1394 | -5007 |
| S5 | -2.145 | 0.428 | 1.394 | 439 | 1158 | -5676 |
| C6 | 0.199 | -1.005 | 1.644 | 2572 | -1173 | 296 |
| N7 | 1.356 | -1.699 | 1.066 | -795 | 1174 | 11463 |
| O8 | -0.035 | -1.003 | 2.833 | 370 | -982 | 401 |
| H9 | 1.061 | 1.285 | -2.952 | -770 | -547 | 1664 |
| H10 | -0.461 | 2.265 | -3.228 | 1195 | -1851 | 2458 |
| H11 | -1.501 | 1.669 | -1.094 | 665 | -600 | 470 |
| H12 | 1.131 | -0.038 | -0.726 | 3690 | -1354 | -820 |
| H13 | -1.784 | 0.078 | 2.486 | 1214 | -1472 | 4950 |
| H14 | 1.652 | -2.496 | 1.755 | -672 | 2321 | -1616 |
| H15 | 1.380 | -2.019 | 0.245 | -468 | -2664 | -8178 |

Bond to hydrogen, length, relaxed length, force on H away from its neighbour:
C1–H9 1.124 1.083 -1349
C1–H10 1.248 1.080 -3272
C2–H11 1.100 1.083 -772
C3–H12 0.990 1.084 4004
S5–H13 1.202 1.341 5289
N7–H14 1.094 1.005 -2890
N7–H15 0.881 1.001 8571